# Calculated isomers (isolated molecules, 298.15 K)

## C11H13NO (±0.01 eV)

| isomer | enthalpy above the lowest of these (eV) |
| --- | --- |
| OCC/N=C\C=C/c1ccccc1 | 0.242 |
| OCC/N=C/C=C/c1ccccc1 | 0.000 |
| OCC/N=C\C=C\c1ccccc1 | 0.115 |
| OCC/N=C/C=C\c1ccccc1 | 0.130 |

## C11H13N (±0.02 eV)

| isomer | enthalpy above the lowest of these (eV) |
| --- | --- |
| C=C[C@@H]1CN1c1ccc(C)cc1 | 1.688 |
| C[C@@H](CCC#N)c1ccccc1 | 0.000 |
| c1cc2c(cn1)[C@@H]1CCCC[C@H]21 | 1.125 |

## C12H10F6N2O2S (±0.014 eV)

| isomer | enthalpy above the lowest of these (eV) |
| --- | --- |
| O=C(c1cccnc1)N([C@@H]1CCO[C@H](C(F)(F)F)S1)C(F)(F)F | 0.000 |
| O=C(c1cccnc1)N([C@@H]1CCO[C@@H](C(F)(F)F)S1)C(F)(F)F | 0.011 |

## C8H9FO2 (±0.009 eV)

| isomer | enthalpy above the lowest of these (eV) |
| --- | --- |
| CC#C/C(O)=C/C(=O)CCF | 0.000 |
| CC#C/C(O)=C\C(=O)CCF | 0.380 |